## Computed geometry (gas phase, Å, at the energy minimum)

### C=C/C=C(\C=O)C(=O)CN, C7H9NO2

19
C=C/C=C(\C=O)C(=O)CN
H 0.50 -3.68 -0.82
O -1.52 -2.01 -0.73
C 0.84 -1.68 -0.82
H -2.97 -0.39 0.09
C 1.26 2.94 1.16
C -2.27 0.39 0.40
O -2.66 1.42 0.92
H 2.22 2.53 0.87
H -0.83 2.63 1.27
H 1.28 -0.95 -1.49
C -0.84 0.08 0.12
C -0.59 -1.26 -0.49
N 0.96 -3.00 -1.41
C 0.19 0.91 0.39
H 1.25 3.92 1.61
H 1.19 0.58 0.14
C 0.13 2.23 0.98
H 0.44 -3.02 -2.28
H 1.43 -1.65 0.10

Rotational constants (GHz): 1.948, 0.824, 0.583

### C=C/C=C(\C=O)C(=O)OC(F)(F)F, C7H5F3O3

18
C=C/C=C(\C=O)C(=O)OC(F)(F)F
H -1.72 1.15 2.18
H -1.31 1.12 -4.03
F 3.01 -2.29 0.80
C -0.59 0.41 0.47
C -0.76 0.69 -3.20
F 1.60 -2.57 2.39
H 0.11 0.08 -3.44
H 0.48 -0.31 -1.17
H -1.98 1.49 -1.68
O -2.50 1.84 0.46
O 1.28 -1.01 0.83
C -0.36 0.29 -0.86
C 0.29 -0.26 1.45
C -1.13 0.89 -1.93
F 2.88 -0.84 2.37
C 2.18 -1.67 1.62
C -1.69 1.19 1.09
O 0.19 -0.19 2.64

Rotational constants (GHz): 1.359, 0.441, 0.353

### C=C/C=C(\C=O)C(=O)S(C)(=O)=O, C7H8O4S

20
C=C/C=C(\C=O)C(=O)S(C)(=O)=O
H 0.17 0.25 3.59
O -0.21 -0.34 -2.46
H -1.05 -2.42 -1.65
C -0.23 -0.55 1.12
H -0.48 -1.26 4.43
H 1.60 1.58 -3.10
C -0.06 -0.08 -1.29
O -0.29 2.37 -0.24
O 1.97 1.36 -0.32
C -0.99 -2.27 -0.57
H -0.04 2.30 -3.04
C 0.92 2.22 -2.55
O -1.36 -3.12 0.21
C -0.53 -1.29 2.32
H -0.96 -2.27 2.23
C -0.27 -0.74 3.51
C -0.42 -0.95 -0.17
H 0.20 0.44 1.29
S 0.69 1.58 -0.92
H 1.35 3.20 -2.38

Rotational constants (GHz): 1.268, 0.589, 0.438

### C=C/C=C(/C=O)C(=O)[N+](=O)[O-], C6H5NO4

16
C=C/C=C(/C=O)C(=O)[N+](=O)[O-]
N -2.53 -0.12 1.01
O -0.57 -1.01 1.89
C 0.80 0.11 -0.55
H 1.15 0.26 -1.57
C -1.26 -0.65 -1.61
C 1.74 0.43 0.49
O -2.77 0.94 0.44
H 3.68 1.12 0.98
H -0.80 -0.35 -2.57
C -1.07 -0.58 0.91
H 1.44 0.29 1.52
O -3.29 -0.78 1.68
H 3.29 1.01 -0.83
C -0.47 -0.33 -0.41
C 2.97 0.88 0.20
O -2.32 -1.22 -1.57

Rotational constants (GHz): 1.853, 0.773, 0.630

### C=C/C=C(\C=O)C(=O)c1ccc([N+](=O)[O-])cc1, C12H9NO4

26
C=C/C=C(\C=O)C(=O)c1ccc([N+](=O)[O-])cc1
O -3.49 -1.25 2.44
H 2.63 1.74 0.58
C -3.21 1.13 0.75
O 4.59 1.93 -0.76
O 4.87 0.40 -2.27
H -4.23 2.96 0.47
H -2.67 2.75 -0.49
C 2.27 0.85 0.09
H 0.50 0.67 1.28
C 0.64 -0.92 -0.17
C -0.59 -1.65 0.25
N 4.25 0.92 -1.35
C 1.41 -1.48 -1.19
C -2.55 -1.69 1.82
C -1.74 -0.91 0.84
H 1.07 -2.40 -1.65
O -0.66 -2.86 0.11
H -2.21 -2.73 1.95
H 3.20 -1.29 -2.38
C -2.06 0.33 0.39
H -1.40 0.78 -0.34
C -3.38 2.35 0.21
H -3.92 0.72 1.46
C 1.08 0.24 0.47
C 2.59 -0.88 -1.59
C 3.00 0.28 -0.94

Rotational constants (GHz): 0.955, 0.220, 0.191

### C=C/C=C(/C=O)C(C)(C)C, C9H14O

24
C=C/C=C(/C=O)C(C)(C)C
H -2.82 0.66 3.44
H -3.70 0.57 1.82
C -1.60 0.35 1.74
H 1.35 1.95 -0.80
C -0.56 -0.00 -0.60
H 0.90 -2.31 -0.35
C -1.08 -0.10 -1.99
H 1.45 0.92 -2.23
C 0.94 -0.14 -0.39
H -2.18 0.01 -2.06
C 1.38 -0.03 1.07
C -2.77 0.54 2.37
H -2.56 0.25 -0.15
H 2.73 0.88 -1.02
O -0.43 -0.27 -2.99
C 1.66 0.97 -1.17
H -0.70 0.32 2.31
C -1.57 0.19 0.29
H 2.47 -1.61 -0.75
H 1.18 -1.63 -1.96
H 1.13 0.94 1.50
H 0.94 -0.82 1.69
H 2.46 -0.14 1.11
C 1.39 -1.51 -0.90

Rotational constants (GHz): 1.824, 0.949, 0.723